## Enthalpies of isomers, calculated (gas phase, 298.15 K)

### C14H18F2N2OS2 (±0.013 eV)

isomer: ΔH relative to the lowest isomer listed (eV)
- FC(F)N1CS[C@@H]2O[C@H](CCCc3cccnc3)S[C@@H]2C1: 0.000
- FC(F)N1CS[C@@H]2O[C@@H](CCCc3cccnc3)S[C@@H]2C1: 0.043
- FC(F)N1CS[C@@H]2O[C@H](CCCc3cccnc3)S[C@H]2C1: 0.146
- FC(F)N1CS[C@@H]2O[C@@H](CCCc3cccnc3)S[C@H]2C1: 0.157

### C4H5NO (±0.007 eV)

- C/C(O)=C/C#N: 0.000
- C/C(O)=C\C#N: 0.091

### C9H14O (±0.009 eV)

- C=C(C)CC(=O)/C=C/CC: 0.000
- C=C(C)CC(=O)/C=C\CC: 0.089

### C3H3BrO (±0.011 eV)

- CC(Br)=C=O: 0.000
- OCC#CBr: 1.261

### C8H16O4S2 (±0.03 eV)

- CS(=O)(=O)[C@H]1CC[C@H](S(C)(=O)=O)CC1: 0.000
- CS(=O)(=O)[C@@H]1CCCC[C@H]1S(C)(=O)=O: 0.129

### C10H19N3OS (±0.011 eV)

- NN[C@@H]1CN(C(=O)S)C[C@H]2CCCC[C@@H]21: 0.000
- NN[C@@H]1CN(C(=O)S)C[C@@H]2CCCC[C@H]21: 0.068
- NN[C@@H]1CN(C(=O)S)C[C@H]2CCCC[C@H]21: 0.168
- NN[C@@H]1CN(C(=O)S)C[C@@H]2CCCC[C@@H]21: 0.190